Calculated conformers of C=C[C@@H](OC(=O)CP(C)C)c1ccc(OC)cc1 (gas phase, atoms numbered as in the SMILES, hydrogens last, ±0.004 eV)

conformer: shape | ΔE (eV)
1: C1-C2-C3-O4 123°; C2-C3-O4-C5 -152°; C3-O4-C5-O6 3°; O4-C5-C7-P8 102°; C5-C7-P8-C9 -39° | 0.000
2: C1-C2-C3-O4 -1°; C2-C3-O4-C5 -152°; C3-O4-C5-O6 2°; O4-C5-C7-P8 -96°; C5-C7-P8-C9 -54° | 0.007
3: C1-C2-C3-O4 113°; C2-C3-O4-C5 -85°; C3-O4-C5-O6 -2°; O4-C5-C7-P8 -97°; C5-C7-P8-C9 -57° | 0.040
4: C1-C2-C3-O4 123°; C2-C3-O4-C5 -165°; C3-O4-C5-O6 8°; O4-C5-C7-P8 76°; C5-C7-P8-C9 63° | 0.049
5: C1-C2-C3-O4 0°; C2-C3-O4-C5 -150°; C3-O4-C5-O6 7°; O4-C5-C7-P8 100°; C5-C7-P8-C9 -167° | 0.049